Calculated vibrations (gas phase, harmonic)

C#CC/C=C/N(C)CC(C)=O, C9H13NO

Harmonic vibrations (cm^-1): 40, 60, 78, 110, 116, 144, 191, 211, 224, 244, 322, 326, 362, 388, 445, 506, 527, 560, 641, 649, 660, 792, 796, 884, 891, 944, 958, 986, 1018, 1059, 1075, 1108, 1154, 1194, 1239, 1245, 1272, 1327, 1345, 1353, 1378, 1395, 1402, 1460, 1465, 1476, 1482, 1484, 1498, 1523, 1717, 1776, 2176, 2989, 2996, 3029, 3049, 3059, 3070, 3088, 3121, 3133, 3166, 3176, 3184, 3464
Zero-point energy: 527.5 kJ/mol
Entropy at 298.15 K (vibrations below 60 cm^-1 counted as 60): 468.1 J/(mol K)
Rotational constants (GHz): 1.636, 0.623, 0.515

C#CC/C=C\N(C)CC(C)=O, C9H13NO

Harmonic vibrations (cm^-1): 36, 57, 77, 94, 112, 150, 173, 182, 216, 276, 332, 344, 375, 418, 448, 455, 569, 619, 636, 643, 652, 760, 821, 851, 877, 917, 954, 969, 981, 1040, 1068, 1096, 1152, 1185, 1201, 1216, 1268, 1317, 1330, 1356, 1384, 1397, 1433, 1452, 1472, 1478, 1484, 1486, 1498, 1527, 1705, 1783, 2167, 3018, 3036, 3043, 3043, 3086, 3094, 3096, 3115, 3129, 3146, 3163, 3198, 3463
Zero-point energy: 527.1 kJ/mol
Entropy at 298.15 K (vibrations below 60 cm^-1 counted as 60): 468.1 J/(mol K)
Rotational constants (GHz): 1.299, 0.940, 0.640